Geometry, computed (gas phase, Å, at the energy minimum)

22
C7H12N2O
C -0.5134 1.6189 -0.2021
C -0.9261 0.1728 1.7857
H 1.2859 1.7739 1.8839
C 0.0642 0.4830 0.6681
H 1.2610 -0.9512 -0.3254
H -1.4734 1.3043 -0.6077
H 1.8092 0.0887 1.8679
H -0.6670 2.5054 0.4129
H -1.0870 1.0620 2.3953
C -0.6443 -1.3134 -0.9162
C 1.4071 0.8943 1.2540
H 0.8334 -2.8006 -1.5017
C 0.3793 1.9567 -1.3078
H -0.0504 -2.0215 -2.8231
N 1.1182 2.1863 -2.1672
N 0.3031 -0.7033 -0.1514
H -0.8659 -3.2184 -1.8220
H 2.1238 1.1326 0.4675
C -0.1354 -2.4152 -1.8114
H -1.8768 -0.1550 1.3747
O -1.8194 -0.9861 -0.8967
H -0.5259 -0.6143 2.4229

Structure: CC(=O)NC(C)(C)CC#N

27
C10H15NO
H 0.6117 2.0383 -0.4259
H -3.3322 0.2494 1.3746
H 0.9517 0.5217 -3.0418
O 2.4733 1.4598 -1.1413
C 0.4368 0.6984 -2.0945
C -0.1690 -0.2733 2.4592
C -1.5376 -0.0119 2.5066
C 0.4412 -0.4680 1.2177
H 1.0760 2.7430 -1.9865
H -2.2470 -0.1025 -0.8089
N 0.5978 -0.2746 3.6289
H -0.5869 1.0006 -2.3314
H 1.5086 -0.6515 1.1722
H 1.4466 -0.8773 -1.0784
H -2.0226 0.1455 3.4614
C -0.2210 -1.7224 -2.1165
H 2.8960 2.1515 -0.6316
C -0.2882 -0.4148 0.0348
H 0.0748 -0.4945 4.4602
H -0.2277 -2.6619 -1.5655
C 0.4116 -0.6055 -1.2907
H -1.2512 -1.4813 -2.3806
H 0.3347 -1.8704 -3.0429
C -2.2708 0.0474 1.3281
C 1.1192 1.8386 -1.3735
C -1.6587 -0.1514 0.0973
H 1.4329 -0.8330 3.5691

Structure: C[C@@H](CCO)c1cccc(N)c1